## Deprotonation enthalpies, calculated (gas phase, 298.15 K, machine-learned potential, ±0.02 eV)

### O=C(O)c1ccnc([N+](=O)[O-])c1

ion formed	atom	deprotonation enthalpy (eV)
O=C([O-])c1ccnc([N+](=O)[O-])c1	O	14.040

### O=Cc1cc(C(=O)O)ccn1

ion formed	atom	deprotonation enthalpy (eV)
O=Cc1cc(C(=O)[O-])ccn1	O	14.263